# Effects of one substituent (computed, isolated molecules, 298.15 K, ±2 kJ/mol)

## Bond dissociation enthalpy

substituent: molecule, product, bond dissociation enthalpy (kJ/mol)
vinyl: C=Cc1ccc2c(C(=O)OC)c[nH]c2c1, C=Cc1c[c]c2c(C(=O)OC)c[nH]c2c1 + [H], 477
tert-butyl: COC(=O)c1c[nH]c2cc(C(C)(C)C)ccc12, COC(=O)c1c[nH]c2cc(C(C)(C)C)c[c]c12 + [H], 477
hydroxymethyl: COC(=O)c1c[nH]c2cc(CO)ccc12, COC(=O)c1c[nH]c2cc(CO)c[c]c12 + [H], 478
ethyl: CCc1ccc2c(C(=O)OC)c[nH]c2c1, CCc1c[c]c2c(C(=O)OC)c[nH]c2c1 + [H], 478
H: COC(=O)c1c[nH]c2ccccc12, COC(=O)c1c[nH]c2ccc[c]c12 + [H], 478
ethynyl: C#Cc1ccc2c(C(=O)OC)c[nH]c2c1, C#Cc1c[c]c2c(C(=O)OC)c[nH]c2c1 + [H], 479
hydroxy: COC(=O)c1c[nH]c2cc(O)ccc12, COC(=O)c1c[nH]c2cc(O)c[c]c12 + [H], 479
fluoro: COC(=O)c1c[nH]c2cc(F)ccc12, COC(=O)c1c[nH]c2cc(F)c[c]c12 + [H], 480

bromo: CC(CCBr)Cc1ccccc1, CC([CH]CBr)Cc1ccccc1 + [H], 403
dimethylamino: CC(CCN(C)C)Cc1ccccc1, CC([CH]CN(C)C)Cc1ccccc1 + [H], 407
phenyl: CC(CCc1ccccc1)Cc1ccccc1, CC([CH]Cc1ccccc1)Cc1ccccc1 + [H], 411
tert-butyl: CC(CCC(C)(C)C)Cc1ccccc1, CC([CH]CC(C)(C)C)Cc1ccccc1 + [H], 411
formyl: CC(CCC=O)Cc1ccccc1, CC([CH]CC=O)Cc1ccccc1 + [H], 413
fluoro: CC(CCF)Cc1ccccc1, CC([CH]CF)Cc1ccccc1 + [H], 417
hydroxy: CC(CCO)Cc1ccccc1, CC([CH]CO)Cc1ccccc1 + [H], 417
nitro: CC(CC[N+](=O)[O-])Cc1ccccc1, CC([CH]C[N+](=O)[O-])Cc1ccccc1 + [H], 418

## Proton affinity

substituent: molecule, product, proton affinity (kJ/mol)
bromo: NC(Br)C(=O)NCBr, [NH3+]C(Br)C(=O)NCBr, 863
hydroxy: NC(O)C(=O)NCBr, [NH3+]C(O)C(=O)NCBr, 876
formyl: NC(C=O)C(=O)NCBr, [NH3+]C(C=O)C(=O)NCBr, 883
amino: NC(N)C(=O)NCBr, NC([NH3+])C(=O)NCBr, 908
methoxycarbonyl: COC(=O)C(N)C(=O)NCBr, COC(=O)C([NH3+])C(=O)NCBr, 921
cyclobutyl: NC(C(=O)NCBr)C1CCC1, [NH3+]C(C(=O)NCBr)C1CCC1, 924
tert-butyl: CC(C)(C)C(N)C(=O)NCBr, CC(C)(C)C([NH3+])C(=O)NCBr, 927
aminomethyl: NCC(N)C(=O)NCBr, NCC([NH3+])C(=O)NCBr, 935